# Calculated reaction enthalpies from bond strengths (gas phase, 298.15 K, bond dissociation enthalpies in kcal/mol, ±0.5 kcal/mol)

C#Cc1cscc1C(F)(F)F + [H][H] → FC(F)F + C#Cc1ccsc1
Broken: C-C in C#Cc1cscc1C(F)(F)F 112.7, H-H in [H][H] 104.1
Formed: C-H in FC(F)F 106.6, C-H in C#Cc1ccsc1 116.6
ΔH = 216.8 - 223.2 = -6.4 kcal/mol

OCCC1CC1 + F → OC(F)CC1CC1 + [H][H]
Broken: C-H in OCCC1CC1 94.6, F-H in F 136.3
Formed: C-F in OC(F)CC1CC1 118.5, H-H in [H][H] 104.1
ΔH = 230.9 - 222.6 = 8.3 kcal/mol

COC(=O)C1CCC(CN)CC1 + S → NCC1CCC(S)CC1 + COC=O
Broken: C-C in COC(=O)C1CCC(CN)CC1 93.1, S-H in S 90.9
Formed: C-S in NCC1CCC(S)CC1 75.2, C-H in COC=O 99.4
ΔH = 184.0 - 174.6 = 9.4 kcal/mol